A molecule relaxed and distorted, computed positions (Å). Atoms in the order of the SMILES, hydrogens last

Cl[C@H](Cc1ccco1)C1CC1:

Relaxed:
22
positions
Cl 2.184 -1.019 -2.449
C 1.164 -0.334 -1.127
C 0.991 -1.414 -0.061
C 0.238 -0.907 1.114
C -0.971 -1.203 1.653
C -1.148 -0.317 2.765
C -0.034 0.449 2.814
O 0.828 0.103 1.817
C -0.125 0.167 -1.690
C -0.803 1.315 -0.993
C -0.160 1.520 -2.335
H 1.741 0.497 -0.722
H 1.975 -1.771 0.244
H 0.449 -2.257 -0.489
H -1.653 -1.956 1.297
H -1.987 -0.262 3.435
H 0.295 1.235 3.466
H -0.761 -0.598 -2.115
H -1.881 1.296 -0.937
H -0.312 1.730 -0.126
H 0.769 2.070 -2.370
H -0.800 1.653 -3.193

103.3 kcal/mol higher:
22
positions
Cl 2.147 -0.836 -2.515
C 1.116 -0.334 -1.079
C 0.839 -1.494 -0.106
C 0.278 -0.895 1.181
C -0.969 -1.250 1.727
C -1.228 -0.399 2.733
C 0.115 0.379 2.839
O 0.711 0.153 1.826
C -0.166 0.165 -1.541
C -0.774 1.467 -1.063
C -0.176 1.610 -2.357
H 1.755 0.485 -0.561
H 2.069 -1.810 0.134
H 0.223 -2.066 -0.612
H -1.646 -1.921 1.426
H -2.022 -0.185 3.462
H 0.216 1.310 3.506
H -0.884 -0.674 -2.152
H -1.898 1.385 -0.929
H -0.299 1.721 -0.211
H 0.830 2.028 -2.423
H -0.864 1.618 -3.170